Effects of one substituent (computed, gas phase, 298.15 K, machine-learned potential, ±2 kJ/mol)

Bond dissociation enthalpy:

substituent: molecule, product, bond dissociation enthalpy (kJ/mol)
- trifluoromethyl: CS(=O)(=O)COC(=O)c1cccc(C(F)(F)F)c1, CS(=O)(=O)COC(=O)c1cc[c]c(C(F)(F)F)c1 + [H], 479
- mercapto: CS(=O)(=O)COC(=O)c1cccc(S)c1, CS(=O)(=O)COC(=O)c1cc[c]c(S)c1 + [H], 475
- hydroxymethyl: CS(=O)(=O)COC(=O)c1cccc(CO)c1, CS(=O)(=O)COC(=O)c1cc[c]c(CO)c1 + [H], 476
- fluoro: CS(=O)(=O)COC(=O)c1cccc(F)c1, CS(=O)(=O)COC(=O)c1cc[c]c(F)c1 + [H], 483
- hydroxy: CS(=O)(=O)COC(=O)c1cccc(O)c1, CS(=O)(=O)COC(=O)c1cc[c]c(O)c1 + [H], 479
- acetyl: CC(=O)c1cccc(C(=O)OCS(C)(=O)=O)c1, CC(=O)c1[c]ccc(C(=O)OCS(C)(=O)=O)c1 + [H], 472
- ethyl: CCc1cccc(C(=O)OCS(C)(=O)=O)c1, CCc1[c]ccc(C(=O)OCS(C)(=O)=O)c1 + [H], 472
- aminomethyl: CS(=O)(=O)COC(=O)c1cccc(CN)c1, CS(=O)(=O)COC(=O)c1cc[c]c(CN)c1 + [H], 473
- acetamido: CC(=O)Nc1cccc(C(=O)OCS(C)(=O)=O)c1, CC(=O)Nc1[c]ccc(C(=O)OCS(C)(=O)=O)c1 + [H], 474
- chloro: CS(=O)(=O)COC(=O)c1cccc(Cl)c1, CS(=O)(=O)COC(=O)c1cc[c]c(Cl)c1 + [H], 480
- methylthio: CSc1cccc(C(=O)OCS(C)(=O)=O)c1, CSc1[c]ccc(C(=O)OCS(C)(=O)=O)c1 + [H], 475
- acetoxy: CC(=O)Oc1cccc(C(=O)OCS(C)(=O)=O)c1, CC(=O)Oc1[c]ccc(C(=O)OCS(C)(=O)=O)c1 + [H], 481
- methyl: Cc1cccc(C(=O)OCS(C)(=O)=O)c1, Cc1[c]ccc(C(=O)OCS(C)(=O)=O)c1 + [H], 472
- formyl: CS(=O)(=O)COC(=O)c1cccc(C=O)c1, CS(=O)(=O)COC(=O)c1cc[c]c(C=O)c1 + [H], 477
- vinyl: C=Cc1cccc(C(=O)OCS(C)(=O)=O)c1, C=Cc1[c]ccc(C(=O)OCS(C)(=O)=O)c1 + [H], 474
- tert-butyl: CC(C)(C)c1cccc(C(=O)OCS(C)(=O)=O)c1, CC(C)(C)c1[c]ccc(C(=O)OCS(C)(=O)=O)c1 + [H], 467
- cyclopropyl: CS(=O)(=O)COC(=O)c1cccc(C2CC2)c1, CS(=O)(=O)COC(=O)c1cc[c]c(C2CC2)c1 + [H], 470
- ethynyl: C#Cc1cccc(C(=O)OCS(C)(=O)=O)c1, C#Cc1[c]ccc(C(=O)OCS(C)(=O)=O)c1 + [H], 478
- nitro: CS(=O)(=O)COC(=O)c1cccc([N+](=O)[O-])c1, CS(=O)(=O)COC(=O)c1cc[c]c([N+](=O)[O-])c1 + [H], 485
- isopropyl: CC(C)c1cccc(C(=O)OCS(C)(=O)=O)c1, CC(C)c1[c]ccc(C(=O)OCS(C)(=O)=O)c1 + [H], 470

- carbamoyl: NC(=O)CCCC=O, NC(=O)CC[CH]C=O + [H], 378
- methoxymethyl: COCCCCC=O, COCCC[CH]C=O + [H], 379
- isopropyl: CC(C)CCCC=O, CC(C)CC[CH]C=O + [H], 379
- dihydroxyboryl: O=CCCCB(O)O, O=C[CH]CCB(O)O + [H], 389
- phenyl: O=CCCCc1ccccc1, O=C[CH]CCc1ccccc1 + [H], 381
- cyclobutyl: O=CCCCC1CCC1, O=C[CH]CCC1CCC1 + [H], 377
- vinyl: C=CCCCC=O, C=CCC[CH]C=O + [H], 380
- chloromethyl: O=CCCCCCl, O=C[CH]CCCCl + [H], 380
- cyano: N#CCCCC=O, N#CCC[CH]C=O + [H], 386
- ethyl: CCCCCC=O, CCCC[CH]C=O + [H], 379
- methylsulfinyl: CS(=O)CCCC=O, CS(=O)CC[CH]C=O + [H], 384
- cyanomethyl: N#CCCCCC=O, N#CCCC[CH]C=O + [H], 381
- methoxycarbonyl: COC(=O)CCCC=O, COC(=O)CC[CH]C=O + [H], 381
- 4-methylphenyl: Cc1ccc(CCCC=O)cc1, Cc1ccc(CC[CH]C=O)cc1 + [H], 381
- acetamido: CC(=O)NCCCC=O, CC(=O)NCC[CH]C=O + [H], 377
- acetoxy: CC(=O)OCCCC=O, CC(=O)OCC[CH]C=O + [H], 379
- silyl: O=CCCC[SiH3], O=C[CH]CC[SiH3] + [H], 380
- allyl: C=CCCCCC=O, C=CCCC[CH]C=O + [H], 378
- fluoro: O=CCCCF, O=C[CH]CCF + [H], 383
- 4-pyridyl: O=CCCCc1ccncc1, O=C[CH]CCc1ccncc1 + [H], 382

Deprotonation enthalpy:

substituent: molecule, product, deprotonation enthalpy (kJ/mol)
- vinyl: C=CCC(CO)OC(F)(F)F, C=CCC(C[O-])OC(F)(F)F, 1516
- aminomethyl: NCCC(CO)OC(F)(F)F, NCCC(C[O-])OC(F)(F)F, 1519
- trifluoromethyl: OCC(CC(F)(F)F)OC(F)(F)F, [O-]CC(CC(F)(F)F)OC(F)(F)F, 1488
- H: CC(CO)OC(F)(F)F, CC(C[O-])OC(F)(F)F, 1525
- bromo: OCC(CBr)OC(F)(F)F, [O-]CC(CBr)OC(F)(F)F, 1496
- 4-cyanophenyl: N#Cc1ccc(CC(CO)OC(F)(F)F)cc1, N#Cc1ccc(CC(C[O-])OC(F)(F)F)cc1, 1473